Conformers (computed, isolated molecules, atoms numbered as in the SMILES, hydrogens last, ±0.1 kcal/mol)

**C=CCNC(=O)[C@@H](CC)CS**

| conformer | shape | relative energy (kcal/mol) |
| --- | --- | --- |
| 1 | C1-C2-C3-N4 120°; C2-C3-N4-C5 84°; C3-N4-C5-O6 7°; N4-C5-C7-C8 115°; C5-C7-C8-C9 -64° | 0.00 |
| 2 | C1-C2-C3-N4 -121°; C2-C3-N4-C5 -82°; C3-N4-C5-O6 -6°; N4-C5-C7-C8 126°; C5-C7-C8-C9 -62° | 0.04 |
| 3 | C1-C2-C3-N4 116°; C2-C3-N4-C5 -79°; C3-N4-C5-O6 -11°; N4-C5-C7-C8 124°; C5-C7-C8-C9 -62° | 0.09 |
| 4 | C1-C2-C3-N4 120°; C2-C3-N4-C5 82°; C3-N4-C5-O6 8°; N4-C5-C7-C8 -61°; C5-C7-C8-C9 -57° | 0.54 |
| 5 | C1-C2-C3-N4 121°; C2-C3-N4-C5 142°; C3-N4-C5-O6 -1°; N4-C5-C7-C8 -79°; C5-C7-C8-C9 -170° | 1.10 |

**CC(=O)[C@@H](C)C(=O)NCC(=O)O**

| conformer | shape | relative energy (kcal/mol) |
| --- | --- | --- |
| 1 | C1-C2-C4-C5 94°; C2-C4-C6-O7 153°; C4-C6-N8-C9 177°; C6-N8-C9-C10 77°; N8-C9-C10-O11 122°; hydrogen bond N8-H···O3 1.94 Å; hydrogen bond O12-H···O7 1.75 Å | 0.00 |
| 2 | C1-C2-C4-C5 158°; C2-C4-C6-O7 78°; C4-C6-N8-C9 179°; C6-N8-C9-C10 178°; N8-C9-C10-O11 0° | 0.93 |
| 3 | C1-C2-C4-C5 -43°; C2-C4-C6-O7 -87°; C4-C6-N8-C9 -175°; C6-N8-C9-C10 180°; N8-C9-C10-O11 -1° | 0.99 |
| 4 | C1-C2-C4-C5 -33°; C2-C4-C6-O7 -133°; C4-C6-N8-C9 168°; C6-N8-C9-C10 -76°; N8-C9-C10-O11 -7° | 1.21 |
| 5 | C1-C2-C4-C5 -30°; C2-C4-C6-O7 -131°; C4-C6-N8-C9 172°; C6-N8-C9-C10 -74°; N8-C9-C10-O11 171°; hydrogen bond N8-H···O3 2.28 Å | 2.44 |